Conformers, computed (gas phase, atoms numbered as in the SMILES, hydrogens last, from a machine-learned potential, ±0.004 eV)

**O=C(Nc1ccccc1)Oc1nnsn1**

| conformer | shape | energy above the lowest (eV) |
| --- | --- | --- |
| 1 | O1-C2-N3-C4 2°; C2-N3-C4-C5 -4°; O1-C2-O10-C11 5°; C2-O10-C11-N12 81° | 0.000 |
| 2 | O1-C2-N3-C4 -178°; C2-N3-C4-C5 136°; O1-C2-O10-C11 -4°; C2-O10-C11-N12 -86° | 0.120 |
| 3 | O1-C2-N3-C4 0°; C2-N3-C4-C5 0°; O1-C2-O10-C11 180°; C2-O10-C11-N12 0°; hydrogen bond N3-H···N12 1.86 Å | 0.138 |

**O=C(Nc1ccccc1)Sc1[nH]c(S(=O)(=O)c2nncs2)nc1O**

| conformer | shape | energy above the lowest (eV) |
| --- | --- | --- |
| 1 | O1-C2-N3-C4 6°; C2-N3-C4-C5 2°; O1-C2-S10-C11 24°; C2-S10-C11-N12 -53°; N12-C13-S14-O15 145° | 0.000 |
| 2 | O1-C2-N3-C4 6°; C2-N3-C4-C5 178°; O1-C2-S10-C11 23°; C2-S10-C11-N12 -49°; N12-C13-S14-O15 145°; hydrogen bond N12-H···O1 2.28 Å | 0.000 |
| 3 | O1-C2-N3-C4 7°; C2-N3-C4-C5 -7°; O1-C2-S10-C11 21°; C2-S10-C11-N12 -49°; N12-C13-S14-O15 12°; hydrogen bond N12-H···O1 2.27 Å | 0.001 |
| 4 | O1-C2-N3-C4 -2°; C2-N3-C4-C5 0°; O1-C2-S10-C11 -10°; C2-S10-C11-N12 85°; N12-C13-S14-O15 145° | 0.001 |
| 5 | O1-C2-N3-C4 -5°; C2-N3-C4-C5 -1°; O1-C2-S10-C11 -26°; C2-S10-C11-N12 -127°; N12-C13-S14-O15 10°; hydrogen bond O24-H···O1 1.89 Å | 0.003 |

**O=C(Nc1ccccc1)c1cc(Cc2nc(Cl)no2)on1**

| conformer | shape | energy above the lowest (eV) |
| --- | --- | --- |
| 1 | O1-C2-N3-C4 -1°; C2-N3-C4-C5 -179°; O1-C2-C10-C11 1°; C11-C12-C13-C14 5°; C12-C13-C14-N15 96° | 0.000 |
| 2 | O1-C2-N3-C4 0°; C2-N3-C4-C5 -1°; O1-C2-C10-C11 -3°; C11-C12-C13-C14 -122°; C12-C13-C14-N15 -127° | 0.003 |
| 3 | O1-C2-N3-C4 0°; C2-N3-C4-C5 178°; O1-C2-C10-C11 -1°; C11-C12-C13-C14 114°; C12-C13-C14-N15 -47° | 0.007 |
| 4 | O1-C2-N3-C4 0°; C2-N3-C4-C5 2°; O1-C2-C10-C11 1°; C11-C12-C13-C14 87°; C12-C13-C14-N15 -116° | 0.012 |
| 5 | O1-C2-N3-C4 0°; C2-N3-C4-C5 -1°; O1-C2-C10-C11 0°; C11-C12-C13-C14 86°; C12-C13-C14-N15 -94° | 0.012 |

**O=C(Nc1ccccc1)c1cc(NO)ncn1**

| conformer | shape | energy above the lowest (eV) |
| --- | --- | --- |
| 1 | O1-C2-N3-C4 0°; C2-N3-C4-C5 -1°; O1-C2-C10-C11 -1°; C11-C12-N13-O14 -28°; C12-N13-O14-H26 120°; hydrogen bond N3-H···N17 2.10 Å | 0.000 |
| 2 | O1-C2-N3-C4 0°; C2-N3-C4-C5 -1°; O1-C2-C10-C11 -2°; C11-C12-N13-O14 168°; C12-N13-O14-H26 10°; hydrogen bond N3-H···N17 2.10 Å; hydrogen bond O14-H···N15 1.94 Å | 0.049 |